Distorted molecules: calculated positions (Å), displacements from the relaxed shape (Å), forces (kJ/mol/Å, ±0.9) and work on the way back, half of force times distance (kJ/mol); atoms in the order of the SMILES, hydrogens last

# COC(=O)/C=C(\O)Cc1ccc(F)cc1

atom x y z dx dy dz Fx Fy Fz work
C1 -3.393 0.657 2.960 -0.056 0.051 -0.084 433.3 -344.1 582.9 45.4
O2 -2.300 0.150 2.175 -0.067 -0.087 -0.036 -16.0 188.0 98.1 9.4
C3 -2.001 1.045 1.246 0.051 0.027 0.104 -826.4 255.1 -3.7 17.8
O4 -2.941 1.931 0.898 -0.157 -0.042 -0.004 400.2 -212.7 132.4 27.2
C5 -0.991 0.662 0.503 -0.066 0.043 0.177 797.7 -299.2 -458.1 73.3
C6 -0.598 1.228 -0.689 0.022 -0.095 0.101 -242.6 461.2 -167.0 33.0
O7 -1.339 2.411 -1.192 -0.027 0.024 0.004 56.2 -280.4 225.3 3.7
C8 0.476 1.035 -1.733 -0.045 0.023 -0.021 438.0 -230.9 1052.1 23.6
C9 1.410 -0.183 -1.216 0.059 -0.010 0.097 -1678.1 -177.6 -1469.8 119.9
C10 1.010 -1.471 -1.809 -0.009 -0.017 -0.057 106.6 55.1 232.4 7.6
C11 1.719 -2.565 -1.279 -0.044 -0.004 0.085 -147.2 79.1 -258.7 7.9
C12 2.911 -2.334 -0.607 0.065 0.033 -0.081 -262.8 466.7 16.4 1.5
F13 3.545 -3.332 -0.215 -0.030 0.098 -0.065 293.5 -351.1 139.8 26.1
C14 3.202 -1.014 -0.167 -0.007 0.099 -0.098 218.7 -427.4 158.3 29.7
C15 2.286 -0.058 -0.480 -0.164 -0.039 -0.010 1541.8 686.5 1173.3 145.7
H16 -3.342 -0.191 3.811 -0.008 -0.081 -0.047 -82.0 195.1 -161.3 3.8
H17 -3.290 1.605 3.473 -0.083 -0.012 0.053 80.7 23.9 -35.2 4.4
H18 -4.230 0.668 2.482 0.038 0.118 -0.003 -476.4 -27.7 -293.7 10.2
H19 -0.290 -0.249 0.751 0.046 -0.015 0.134 -175.8 179.1 2.4 5.2
H20 -2.085 2.501 -0.511 -0.052 -0.019 0.028 61.2 0.2 -67.7 2.5
H21 1.169 1.827 -1.802 0.031 -0.085 -0.031 43.2 152.5 72.7 6.9
H22 0.158 1.005 -2.594 0.061 0.137 0.114 -369.8 -129.0 -833.6 67.6
H23 0.125 -1.548 -2.454 -0.043 0.040 -0.047 55.6 -7.8 41.6 2.3
H24 1.366 -3.534 -1.602 -0.153 0.024 0.099 47.8 -32.3 30.3 2.5
H25 4.063 -0.938 0.578 -0.002 0.067 -0.002 -125.0 31.8 -129.3 -1.3
H26 2.725 1.050 -0.109 0.005 0.080 0.012 -172.2 -254.0 -79.9 11.1

Sum of the work: 687.2 kJ/mol. Energy above the relaxed shape: 637.1 kJ/mol

# N#CCCC(=S)C(=O)O

atom x y z dx dy dz Fx Fy Fz work
N1 -2.272 0.418 -2.033 -0.014 0.019 0.023 141.6 -211.5 238.5 0.3
C2 -1.783 -0.276 -1.197 0.014 -0.029 0.018 -161.4 282.5 -288.8 7.8
C3 -1.150 -1.037 -0.144 0.021 0.002 0.012 -96.7 -106.6 -61.3 1.5
C4 0.352 -1.026 -0.255 -0.012 -0.010 0.008 134.9 11.4 -108.6 1.3
C5 0.912 0.382 -0.144 0.005 0.006 0.002 -21.5 -22.6 42.6 0.1
S6 1.533 1.226 -1.364 0.023 0.003 0.020 8.7 9.0 -30.8 0.2
C7 0.840 1.000 1.262 0.019 0.021 0.013 6.1 -73.3 -143.5 1.6
O8 0.429 0.366 2.171 0.047 0.023 0.001 -74.2 -117.5 144.1 3.0
O9 1.261 2.215 1.392 0.007 -0.012 0.012 44.8 145.6 14.2 0.6
H10 -1.505 -0.653 0.793 -0.021 -0.002 -0.018 3.3 10.9 55.8 0.5
H11 -1.576 -2.052 -0.280 -0.055 0.014 -0.044 53.3 28.2 38.7 2.1
H12 0.765 -1.617 0.551 0.008 -0.001 -0.005 7.1 -13.1 19.9 0.0
H13 0.721 -1.445 -1.240 0.045 -0.005 -0.026 -62.1 38.1 105.5 2.9
H14 1.533 2.529 0.519 -0.025 0.003 0.014 15.9 18.5 -26.5 0.4

Sum of the work: 22.3 kJ/mol. Energy above the relaxed shape: 22.5 kJ/mol